**Conformers (computed, gas phase, atoms numbered as in the SMILES, hydrogens last, machine-learned potential, ±0.4 kJ/mol)**

**CN(C)/C(=N\Cc1nnno1)C1CCCC1**

{"conformer": "1", "shape": "C1-N2-C4-N5 155°; C4-N5-C6-C7 -40°; N5-C6-C7-N8 135°; N2-C4-C12-C13 174°", "delta_e_kj_per_mol": 0.0}
{"conformer": "2", "shape": "C1-N2-C4-N5 -58°; C4-N5-C6-C7 -145°; N5-C6-C7-N8 -128°; N2-C4-C12-C13 -69°", "delta_e_kj_per_mol": 1.1}
{"conformer": "3", "shape": "C1-N2-C4-N5 160°; C4-N5-C6-C7 -145°; N5-C6-C7-N8 -130°; N2-C4-C12-C13 -68°", "delta_e_kj_per_mol": 1.2}
{"conformer": "4", "shape": "C1-N2-C4-N5 -160°; C4-N5-C6-C7 144°; N5-C6-C7-N8 127°; N2-C4-C12-C13 -175°", "delta_e_kj_per_mol": 2.4}

**CN(C)/C(=N/O)[C@H]1CCc2cccc(F)c21**

{"conformer": "1", "shape": "C1-N2-C4-N5 -132°; C4-N5-O6-H23 176°; N2-C4-C7-C8 -93°", "delta_e_kj_per_mol": 0.0}
{"conformer": "2", "shape": "C1-N2-C4-N5 136°; C4-N5-O6-H23 179°; N2-C4-C7-C8 -47°", "delta_e_kj_per_mol": 0.5}
{"conformer": "3", "shape": "C1-N2-C4-N5 -130°; C4-N5-O6-H23 -177°; N2-C4-C7-C8 113°", "delta_e_kj_per_mol": 1.5}
{"conformer": "4", "shape": "C1-N2-C4-N5 -126°; C4-N5-O6-H23 -177°; N2-C4-C7-C8 110°", "delta_e_kj_per_mol": 1.9}

**CN(C)/C(=N\O)[C@H]1CCc2cccc(F)c21**

{"conformer": "1", "shape": "C1-N2-C4-N5 144°; C4-N5-O6-H23 -12°; N2-C4-C7-C8 163°", "delta_e_kj_per_mol": 0.0}
{"conformer": "2", "shape": "C1-N2-C4-N5 -46°; C4-N5-O6-H23 -175°; N2-C4-C7-C8 158°", "delta_e_kj_per_mol": 0.2}
{"conformer": "3", "shape": "C1-N2-C4-N5 40°; C4-N5-O6-H23 177°; N2-C4-C7-C8 -84°", "delta_e_kj_per_mol": 4.0}
{"conformer": "4", "shape": "C1-N2-C4-N5 -49°; C4-N5-O6-H23 -175°; N2-C4-C7-C8 148°", "delta_e_kj_per_mol": 4.7}
{"conformer": "5", "shape": "C1-N2-C4-N5 -52°; C4-N5-O6-H23 -179°; N2-C4-C7-C8 -55°", "delta_e_kj_per_mol": 4.9}

**CN(C)/C(=N/O)c1c(C(=O)C#N)noc1Br**

{"conformer": "1", "shape": "C1-N2-C4-N5 1°; C4-N5-O6-H23 178°; N2-C4-C7-C8 129°; C7-C8-C9-O10 -16°", "delta_e_kj_per_mol": 0.0}
{"conformer": "2", "shape": "C1-N2-C4-N5 136°; C4-N5-O6-H23 -180°; N2-C4-C7-C8 139°; C7-C8-C9-O10 150°", "delta_e_kj_per_mol": 3.2}
{"conformer": "3", "shape": "C1-N2-C4-N5 -138°; C4-N5-O6-H23 179°; N2-C4-C7-C8 73°; C7-C8-C9-O10 4°", "delta_e_kj_per_mol": 5.5}
{"conformer": "4", "shape": "C1-N2-C4-N5 -1°; C4-N5-O6-H23 -178°; N2-C4-C7-C8 -68°; C7-C8-C9-O10 -6°", "delta_e_kj_per_mol": 5.5}
{"conformer": "5", "shape": "C1-N2-C4-N5 139°; C4-N5-O6-H23 -178°; N2-C4-C7-C8 -82°; C7-C8-C9-O10 -1°", "delta_e_kj_per_mol": 5.5}

**CN(C)/C(=N\O)c1c(C(=O)C#N)noc1Br**

{"conformer": "1", "shape": "C1-N2-C4-N5 50°; C4-N5-O6-H23 178°; N2-C4-C7-C8 66°; C7-C8-C9-O10 -2°", "delta_e_kj_per_mol": 0.0}
{"conformer": "2", "shape": "C1-N2-C4-N5 23°; C4-N5-O6-H23 177°; N2-C4-C7-C8 -150°; C7-C8-C9-O10 -141°", "delta_e_kj_per_mol": 4.7}
{"conformer": "3", "shape": "C1-N2-C4-N5 26°; C4-N5-O6-H23 -178°; N2-C4-C7-C8 28°; C7-C8-C9-O10 -127°", "delta_e_kj_per_mol": 5.9}
{"conformer": "4", "shape": "C1-N2-C4-N5 21°; C4-N5-O6-H23 176°; N2-C4-C7-C8 -137°; C7-C8-C9-O10 18°", "delta_e_kj_per_mol": 6.3}

**CN(C)/C(=N\O)c1cnoc1CN**

{"conformer": "1", "shape": "C1-N2-C4-N5 -22°; C4-N5-O6-H20 -179°; N2-C4-C7-C8 -32°; O10-C11-C12-N13 -95°; C11-C12-N13-H24 60°", "delta_e_kj_per_mol": 0.0}
{"conformer": "2", "shape": "C1-N2-C4-N5 -25°; C4-N5-O6-H20 -180°; N2-C4-C7-C8 156°; O10-C11-C12-N13 121°; C11-C12-N13-H24 59°", "delta_e_kj_per_mol": 6.8}
{"conformer": "3", "shape": "C1-N2-C4-N5 -22°; C4-N5-O6-H20 177°; N2-C4-C7-C8 -39°; O10-C11-C12-N13 140°; C11-C12-N13-H24 71°", "delta_e_kj_per_mol": 9.1}
{"conformer": "4", "shape": "C1-N2-C4-N5 -119°; C4-N5-O6-H20 -180°; N2-C4-C7-C8 -157°; O10-C11-C12-N13 -125°; C11-C12-N13-H24 173°", "delta_e_kj_per_mol": 13.3}